# Computed bond lengths and angles of Cc1nsc(OC(=O)[C@]2(N)C[C@H]3CCC[C@](C)(NN)[C@]32O)n1 (isolated molecules, atoms numbered as in the SMILES, hydrogens last)

bond	length (Å)
C1-C2	1.489
C2:N3	1.311
N3:S4	1.654
S4:C5	1.719
C5-O6	1.351
O6-C7	1.373
C7=O8	1.197
C7-C9	1.512
C9-N10	1.453
C9-C11	1.542
C11-C12	1.546
C12-C13	1.528
C13-C14	1.522
C14-C15	1.525
C15-C16	1.533
C16-C17	1.522
C16-N18	1.490
N18-N19	1.468
C16-C20	1.544
C20-O21	1.418
C5:N22	1.299
N22:C2	1.372
C20-C9	1.579
C20-C12	1.559

angle	value (degrees)
C1-C2-N3	121.5
C1-C2-N22	119.4
N3-C2-N22	119.1
C2-N3-S4	108.7
N3-S4-C5	91.0
S4-C5-O6	127.5
S4-C5-N22	113.5
O6-C5-N22	119.0
C5-O6-C7	118.7
O6-C7-O8	122.4
O6-C7-C9	109.8
O8-C7-C9	127.8
C7-C9-N10	112.2
C7-C9-C11	114.1